Calculated isomers of C9H8F3NO (gas phase, 298.15 K, ±3 kJ/mol):

isomer: relative enthalpy (kJ/mol)
O=NCCc1ccc(C(F)(F)F)cc1: 256
CNC(=O)c1cccc(C(F)(F)F)c1: 0